Conformers, computed (gas phase, atoms numbered as in the SMILES, hydrogens last, from a machine-learned potential, ±0.4 kJ/mol):

FC(F)(F)c1ccc(CC[C@H]2C[C@@H]3NCCC[C@@H]23)nn1:

conformer	shape	relative energy (kJ/mol)
1	F1-C2-C5-C6 -122°; C7-C8-C9-C10 -106°; C8-C9-C10-C11 64°; C9-C10-C11-C12 166°; C12 on C13 equatorial; C11 on C18 equatorial	0.0
2	F1-C2-C5-C6 -116°; C7-C8-C9-C10 105°; C8-C9-C10-C11 -64°; C9-C10-C11-C12 -172°; C12 on C13 equatorial; C11 on C18 equatorial	1.2
3	F1-C2-C5-C6 -124°; C7-C8-C9-C10 -76°; C8-C9-C10-C11 -60°; C9-C10-C11-C12 -170°; C12 on C13 equatorial; C11 on C18 equatorial	2.1
4	F1-C2-C5-C6 2°; C7-C8-C9-C10 107°; C8-C9-C10-C11 -62°; C9-C10-C11-C12 87°; C12 on C13 equatorial; C11 on C18 equatorial	2.6
5	F1-C2-C5-C6 -124°; C7-C8-C9-C10 83°; C8-C9-C10-C11 -179°; C9-C10-C11-C12 74°; C12 on C13 equatorial; C11 on C18 equatorial	3.3

FC(F)(F)c1ccc(CCCC2CCCCCC2)cc1:

conformer	shape	relative energy (kJ/mol)
1	F1-C2-C5-C6 24°; C7-C8-C9-C10 -105°; C8-C9-C10-C11 66°; C9-C10-C11-C12 176°; C10-C11-C12-C13 59°	0.0
2	F1-C2-C5-C6 32°; C7-C8-C9-C10 -89°; C8-C9-C10-C11 -179°; C9-C10-C11-C12 175°; C10-C11-C12-C13 -176°	0.3
3	F1-C2-C5-C6 -84°; C7-C8-C9-C10 -87°; C8-C9-C10-C11 -180°; C9-C10-C11-C12 173°; C10-C11-C12-C13 -173°	1.1
4	F1-C2-C5-C6 -23°; C7-C8-C9-C10 109°; C8-C9-C10-C11 -59°; C9-C10-C11-C12 -60°; C10-C11-C12-C13 -65°	1.4
5	F1-C2-C5-C6 95°; C7-C8-C9-C10 90°; C8-C9-C10-C11 176°; C9-C10-C11-C12 58°; C10-C11-C12-C13 -178°	1.5

FC(F)(F)c1ccc(CSc2nncs2)nn1:

conformer	shape	relative energy (kJ/mol)
1	F1-C2-C5-C6 124°; C7-C8-C9-S10 -100°; C8-C9-S10-C11 81°; C9-S10-C11-N12 4°	0.0
2	F1-C2-C5-C6 4°; C7-C8-C9-S10 -97°; C8-C9-S10-C11 82°; C9-S10-C11-N12 4°	0.0
3	F1-C2-C5-C6 -118°; C7-C8-C9-S10 -103°; C8-C9-S10-C11 78°; C9-S10-C11-N12 6°	0.1
4	F1-C2-C5-C6 -122°; C7-C8-C9-S10 -78°; C8-C9-S10-C11 170°; C9-S10-C11-N12 -2°	11.8
5	F1-C2-C5-C6 -112°; C7-C8-C9-S10 -69°; C8-C9-S10-C11 -49°; C9-S10-C11-N12 95°	12.1

FC(F)(F)c1ccc(/N=N/c2nnco2)[nH]1:

conformer	shape	relative energy (kJ/mol)
1	F1-C2-C5-C6 21°; C7-C8-N9-N10 -180°; N9-N10-C11-N12 179°	0.0
2	F1-C2-C5-C6 -58°; C7-C8-N9-N10 180°; N9-N10-C11-N12 -179°	1.1
3	F1-C2-C5-C6 -109°; C7-C8-N9-N10 -180°; N9-N10-C11-N12 4°	6.5
4	F1-C2-C5-C6 -100°; C7-C8-N9-N10 1°; N9-N10-C11-N12 -2°	12.7

FC(F)(F)c1ccc(O[C@H]2C[C@@H]3CCCCCC[C@@H]3C2)cn1:

conformer	shape	relative energy (kJ/mol)
1	F1-C2-C5-C6 -120°; C7-C8-O9-C10 -5°; C8-O9-C10-C11 174°	0.0
2	F1-C2-C5-C6 0°; C7-C8-O9-C10 -4°; C8-O9-C10-C11 173°	0.0
3	F1-C2-C5-C6 -1°; C7-C8-O9-C10 -174°; C8-O9-C10-C11 74°	0.8
4	F1-C2-C5-C6 -126°; C7-C8-O9-C10 -5°; C8-O9-C10-C11 172°	4.6
5	F1-C2-C5-C6 121°; C7-C8-O9-C10 1°; C8-O9-C10-C11 167°	4.8

FC(F)(F)c1ccc(O[C@@H]2C[C@@H]3CCCCCC[C@@H]3C2)cn1:

conformer	shape	relative energy (kJ/mol)
1	F1-C2-C5-C6 -1°; C7-C8-O9-C10 0°; C8-O9-C10-C11 -78°	0.0
2	F1-C2-C5-C6 123°; C7-C8-O9-C10 8°; C8-O9-C10-C11 -173°	0.3
3	F1-C2-C5-C6 -1°; C7-C8-O9-C10 178°; C8-O9-C10-C11 -78°	0.4
4	F1-C2-C5-C6 2°; C7-C8-O9-C10 177°; C8-O9-C10-C11 -169°	3.9
5	F1-C2-C5-C6 -3°; C7-C8-O9-C10 -4°; C8-O9-C10-C11 -70°	4.1